A distorted molecule: calculated positions (Å) and forces (kcal/mol/Å, ±0.2); atoms in the order of the SMILES, hydrogens last

N#CCC(=O)C=[N+]=[N-]

Energy above the relaxed shape: 3.5 kcal/mol

11
positions, forces
N 2.606 -0.468 1.077 -17.0 -6.5 -17.2
C 1.834 -0.636 0.219 18.6 10.0 17.2
C 0.840 -0.710 -0.846 -2.3 -17.6 12.0
C -0.498 -0.053 -0.522 -30.1 -22.9 -59.8
O -1.396 -0.144 -1.386 25.5 3.6 25.3
C -0.649 0.597 0.693 -15.7 28.8 52.9
N -1.884 1.124 0.932 26.6 -9.4 -4.6
N -2.910 1.551 1.087 8.4 -4.1 -1.7
H 0.671 -1.765 -1.111 -3.0 9.5 3.3
H 1.217 -0.234 -1.725 7.1 8.2 -13.2
H 0.102 0.692 1.496 -18.2 0.3 -14.1